**Bonds broken and formed (computed, gas phase, 298.15 K, bond dissociation enthalpies in kcal/mol, ±0.6 kcal/mol)**

c1csc(C2CCCCC2)c1 + ClCl → Clc1cccs1 + ClC1CCCCC1
Broken: C-C in c1csc(C2CCCCC2)c1 107.8, Cl-Cl in ClCl 57.8
Formed: C-Cl in Clc1cccs1 97.8, C-Cl in ClC1CCCCC1 86.4
ΔH = 165.6 - 184.2 = -18.6 kcal/mol